## Heats of reaction (calculated, isolated molecules, 298.15 K, ±0.03 eV)

reaction	type	reaction enthalpy (eV)	Gibbs energy of reaction (eV)
C=CC(=O)N=[N+]=[N-] + hydrogen, [H][H] → C=CC(N)=O + nitrogen, N#N	reduction of the azide with hydrogen	-3.588	-3.713
C=CC(=O)N=[N+]=[N-] + hydrogen chloride, Cl → CC(Cl)C(=O)N=[N+]=[N-]	addition of hydrogen chloride to the C=C bond	-0.537	-0.085
C=CC(=O)N=[N+]=[N-] + water, O → CC(O)C(=O)N=[N+]=[N-]	addition of water to the C=C bond	-0.500	-0.023
C=CC(=O)N=[N+]=[N-] + methane, C → propene, C=CC + [N-]=[N+]=NC=O	exchange of groups with methane	0.435	0.349
C=CC(=O)N=[N+]=[N-] + methane, C → ethylene, C=C + CC(=O)N=[N+]=[N-]	exchange of groups with methane	0.207	0.143
C=CC(=O)N=[N+]=[N-] + hydrogen chloride, Cl → [N-]=[N+]=NC(=O)CCCl	addition of hydrogen chloride to the C=C bond	-0.590	-0.155
C=CC(=O)N=[N+]=[N-] + hydrogen, [H][H] → CCC(=O)N=[N+]=[N-]	hydrogenation of the C=C bond	-1.330	-0.973
C=CC(=O)N=[N+]=[N-] + water, O → [N-]=[N+]=NC(=O)CCO	addition of water to the C=C bond	-0.439	0.049
CN(C)CNC(=O)OCO + chlorine, ClCl → CN(CCl)CNC(=O)OCO + hydrogen chloride, Cl	chlorination of a saturated carbon	-1.250	-1.225
CN(C)CNC(=O)OCO + water, O → CN(C)CN + O=C(O)OCO	hydrolysis of the C(=O)-N bond	0.393	0.343
CN(C)CNC(=O)OCO → CN(C)CNC(=O)OC=O + hydrogen, [H][H]	loss of hydrogen from the alcohol	0.564	0.164
CN(C)CNC(=O)OCO + water, O → CN(C)CNC(=O)O + OCO	hydrolysis of the C(=O)-O bond	0.162	0.099
CN(C)CNC(=O)OCO + chlorine, ClCl → CN(C)C(Cl)NC(=O)OCO + hydrogen chloride, Cl	chlorination of a saturated carbon	-1.428	-1.408
CCc1nccc(OC(C)=O)n1 + nitric acid, O[N+](=O)[O-] → CCc1ncc([N+](=O)[O-])c(OC(C)=O)n1 + water, O	nitration of the aromatic ring with nitric acid	-1.046	-0.964
CCc1nccc(OC(C)=O)n1 + chlorine, ClCl → CC(=O)Oc1ccnc(CCCl)n1 + hydrogen chloride, Cl	chlorination of a saturated carbon	-1.239	-1.199
CCc1nccc(OC(C)=O)n1 + chlorine, ClCl → CCc1nc(Cl)cc(OC(C)=O)n1 + hydrogen chloride, Cl	chlorination of the aromatic ring	-1.319	-1.294
CCc1nccc(OC(C)=O)n1 + nitric acid, O[N+](=O)[O-] → CCc1nc(OC(C)=O)cc([N+](=O)[O-])n1 + water, O	nitration of the aromatic ring with nitric acid	-1.148	-1.087
CCc1nccc(OC(C)=O)n1 + chlorine, ClCl → CCc1ncc(Cl)c(OC(C)=O)n1 + hydrogen chloride, Cl	chlorination of the aromatic ring	-1.157	-1.135
CCc1nccc(OC(C)=O)n1 + chlorine, ClCl → CC(=O)Oc1ccnc(C(C)Cl)n1 + hydrogen chloride, Cl	chlorination of a saturated carbon	-1.242	-1.203
CCc1nccc(OC(C)=O)n1 + water, O → acetic acid, CC(=O)O + CCc1nccc(O)n1	hydrolysis of the C(=O)-O bond	-0.374	-0.424
NCc1ccc2cc(Br)oc2c1 + chlorine, ClCl → NCc1ccc2c(Cl)c(Br)oc2c1 + hydrogen chloride, Cl	chlorination of the aromatic ring	-1.135	-1.118
NCc1ccc2cc(Br)oc2c1 + hydrogen chloride, Cl → NCc1ccc2cc(Cl)oc2c1 + hydrogen bromide, Br	exchange of bromine for chlorine	0.028	0.028
NCc1ccc2cc(Br)oc2c1 + chlorine, ClCl → NC(Cl)c1ccc2cc(Br)oc2c1 + hydrogen chloride, Cl	chlorination of a saturated carbon	-1.480	-1.433
NCc1ccc2cc(Br)oc2c1 + methane, C → methylamine, CN + Cc1ccc2cc(Br)oc2c1	exchange of groups with methane	0.177	0.067
NCc1ccc2cc(Br)oc2c1 + nitric acid, O[N+](=O)[O-] → NCc1cc2oc(Br)cc2cc1[N+](=O)[O-] + water, O	nitration of the aromatic ring with nitric acid	-1.233	-1.154
NCc1ccc2cc(Br)oc2c1 + nitric acid, O[N+](=O)[O-] → NCc1ccc2c([N+](=O)[O-])c(Br)oc2c1 + water, O	nitration of the aromatic ring with nitric acid	-1.080	-1.019
NCc1ccc2cc(Br)oc2c1 + chlorine, ClCl → NCc1cc2oc(Br)cc2cc1Cl + hydrogen chloride, Cl	chlorination of the aromatic ring	-1.277	-1.242
CC(=O)CC1CN1C#N + methanol, CO → COC(C)(O)CC1CN1C#N	addition of methanol to the carbonyl group	-0.475	0.122
CC(=O)CC1CN1C#N + water, O → CC(=O)CC1CN1C(N)=O	addition of water to the C≡N bond	-1.417	-0.932
CC(=O)CC1CN1C#N + water, O → CC(O)(O)CC1CN1C#N	hydration of the carbonyl group	-0.315	0.213
CC(=O)CC1CN1C#N + methane, C → acetaldehyde, CC=O + CCC1CN1C#N	exchange of groups with methane	0.359	0.261
CC(=O)CC1CN1C#N + methylamine, CN → CN=C(C)CC1CN1C#N + water, O	imine formation with methylamine	-0.052	-0.031
CC(=O)CC1CN1C#N + hydrogen cyanide, C#N → CC(O)(C#N)CC1CN1C#N	addition of hydrogen cyanide to the carbonyl group	-0.469	0.046
CC(=O)CC1CN1C#N + hydrogen, [H][H] → CC(O)CC1CN1C#N	hydrogenation of the C=O bond	-0.643	-0.234
CC(=O)CC1CN1C#N + chlorine, ClCl → CC(=O)CC1C(Cl)N1C#N + hydrogen chloride, Cl	chlorination of a saturated carbon	-1.188	-1.182
COCC1C=C(C#N)C1 + hydrogen, [H][H] → COCC1CC(C#N)C1	hydrogenation of the C=C bond	-1.398	-1.000
COCC1C=C(C#N)C1 + methane, C → hydrogen cyanide, C#N + COCC1C=C(C)C1	exchange of groups with methane	0.355	0.328
COCC1C=C(C#N)C1 + hydrogen chloride, Cl → COCC1CC(Cl)(C#N)C1	addition of hydrogen chloride to the C=C bond	-0.651	-0.169
COCC1C=C(C#N)C1 + hydrogen bromide, Br → COCC1CC(C#N)C1Br	addition of hydrogen bromide to the C=C bond	-0.901	-0.426
COCC1C=C(C#N)C1 + methane, C → CC1C=C(C#N)C1 + dimethyl ether, COC	exchange of groups with methane	0.234	0.172
COCC1C=C(C#N)C1 + hydrogen chloride, Cl → COCC1CC(C#N)C1Cl	addition of hydrogen chloride to the C=C bond	-0.827	-0.352
COCC1C=C(C#N)C1 + water, O → COCC1CC(O)(C#N)C1	addition of water to the C=C bond	-0.556	-0.057
COCC1C=C(C#N)C1 + chlorine, ClCl → N#CC1=CC(COCCl)C1 + hydrogen chloride, Cl	chlorination of a saturated carbon	-1.385	-1.348